# Calculated geometry and vibrations (gas phase, Å, at the energy minimum)

## Oc1cccc(C#Cn2ncnn2)c1, C9H6N4O

20
Oc1cccc(C#Cn2ncnn2)c1
N -4.15 2.84 1.46
H 3.33 -2.35 -2.28
N -3.40 2.29 0.56
H -0.24 0.04 -2.54
C 1.55 -1.17 -2.57
C -1.42 0.98 0.64
C -0.55 0.37 0.09
O 3.48 -2.32 0.27
N -2.41 1.68 1.24
C 0.53 -0.45 -1.96
C 0.49 -0.36 -0.56
H 1.45 -0.91 1.28
C 2.49 -1.70 -0.42
C 1.48 -0.99 0.20
C 2.53 -1.79 -1.81
H 3.35 -2.18 1.21
H -4.00 2.89 3.60
H 1.58 -1.24 -3.65
C -3.60 2.56 2.67
N -2.50 1.82 2.57

Frequencies (harmonic, cm-1): 13, 43, 54, 142, 145, 228, 278, 310, 344, 385, 408, 463, 501, 533, 558, 609, 638, 681, 693, 710, 784, 801, 868, 894, 908, 969, 992, 994, 1014, 1028, 1100, 1138, 1152, 1177, 1190, 1203, 1266, 1300, 1312, 1337, 1351, 1453, 1486, 1488, 1546, 1643, 1655, 2337, 3180, 3196, 3212, 3219, 3298, 3842
Zero-point energy: 371.3 kJ/mol
Entropy at 298.15 K (vibrations below 60 cm^-1 counted as 60): 446.1 J/(mol K)
Rotational constants (GHz): 2.430, 0.256, 0.231

## FC(=S)CC(F)F, C3H3F3S

10
FC(=S)CC(F)F
C 0.62 0.02 0.05
C -0.53 0.97 0.30
F -0.03 2.14 0.76
F -1.34 0.47 1.26
F -0.55 -1.07 -1.64
C 0.15 -1.29 -0.51
H 1.16 -0.14 0.98
S 0.38 -2.76 0.06
H -1.13 1.18 -0.58
H 1.28 0.48 -0.68

Frequencies (harmonic, cm-1): 43, 75, 155, 317, 375, 440, 483, 567, 587, 814, 894, 1035, 1119, 1147, 1176, 1232, 1286, 1372, 1410, 1440, 1466, 3068, 3121, 3161
Zero-point energy: 160.2 kJ/mol
Entropy at 298.15 K (vibrations below 60 cm^-1 counted as 60): 358.3 J/(mol K)
Rotational constants (GHz): 4.282, 1.151, 1.080

## Clc1cccc2ccsc12, C8H5ClS

15
Clc1cccc2ccsc12
C 1.27 1.73 0.28
C -0.64 -0.30 0.07
C -1.44 -1.47 -0.13
H -0.30 2.88 1.18
H -1.99 1.09 1.01
C 1.63 0.52 -0.28
H 2.01 2.51 0.36
H -1.11 -3.46 -0.99
C -0.99 0.93 0.65
C 0.68 -0.50 -0.39
C -0.74 -2.48 -0.72
S 0.90 -2.07 -1.06
H -2.48 -1.55 0.15
Cl 3.23 0.25 -0.86
C -0.04 1.93 0.74

Frequencies (harmonic, cm-1): 128, 179, 198, 243, 386, 423, 461, 520, 536, 556, 580, 686, 703, 747, 761, 801, 836, 902, 911, 948, 982, 1060, 1096, 1130, 1168, 1226, 1243, 1346, 1376, 1419, 1489, 1537, 1598, 1638, 3189, 3203, 3216, 3218, 3248
Zero-point energy: 274.5 kJ/mol
Entropy at 298.15 K (vibrations below 60 cm^-1 counted as 60): 368.2 J/(mol K)
Rotational constants (GHz): 1.445, 1.072, 0.615

## C1CC[C@@H]2NCSC[C@@]23CCC[C@@H]3C1, C12H21NS

35
C1CC[C@@H]2NCSC[C@@]23CCC[C@@H]3C1
H -1.50 -0.93 1.90
N -1.06 -1.41 -1.81
H -2.07 2.05 1.76
H -1.82 1.06 3.18
H 1.41 -2.14 0.32
H 2.77 -1.48 -1.84
C 1.86 1.03 0.39
C 0.03 1.52 2.07
H 2.47 1.54 1.14
H -0.12 1.17 -1.56
C -0.41 -1.34 -0.50
H -2.97 -1.38 -1.06
H 1.53 -0.28 -2.08
S -2.50 0.94 -1.62
C -1.48 1.22 2.16
H 0.93 -0.39 1.69
H -2.86 -1.11 -2.80
H -2.68 -0.11 0.88
H 3.56 0.53 -0.81
H -0.94 -2.07 0.12
H 0.94 -2.76 -1.25
C 2.74 0.00 -0.31
C -1.68 -0.03 1.30
H 0.20 2.53 1.68
H 1.56 1.81 -0.31
H -0.49 -0.96 -2.52
H 3.20 -0.64 0.45
C 2.02 -0.89 -1.31
C 1.02 -1.85 -0.66
C -0.58 0.04 0.23
C 0.63 0.48 1.10
H -0.93 2.12 -0.33
C -2.39 -0.89 -1.85
H 0.52 1.47 3.04
C -0.90 1.13 -0.80

Frequencies (harmonic, cm-1): 75, 122, 142, 172, 188, 236, 250, 277, 301, 321, 331, 360, 387, 434, 466, 485, 501, 574, 632, 654, 668, 713, 772, 779, 810, 816, 830, 859, 866, 886, 892, 936, 963, 980, 997, 1009, 1038, 1042, 1061, 1083, 1097, 1104, 1117, 1142, 1154, 1168, 1176, 1217, 1231, 1244, 1257, 1262, 1271, 1284, 1294, 1299, 1314, 1322, 1336, 1341, 1348, 1364, 1372, 1375, 1391, 1399, 1403, 1411, 1477, 1485, 1487, 1490, 1494, 1497, 1499, 1503, 1505, 1523, 3003, 3007, 3012, 3018, 3023, 3030, 3040, 3042, 3055, 3057, 3059, 3062, 3067, 3072, 3084, 3086, 3102, 3108, 3112, 3122, 3523
Zero-point energy: 838.8 kJ/mol
Entropy at 298.15 K (vibrations below 60 cm^-1 counted as 60): 450.6 J/(mol K)
Rotational constants (GHz): 0.805, 0.635, 0.450

## C1CC[C@@H]2NCSC[C@@]23CCC[C@H]3C1, C12H21NS

35
C1CC[C@@H]2NCSC[C@@]23CCC[C@H]3C1
H -2.08 -1.68 1.17
C 0.13 0.54 -2.58
H -0.46 1.42 -2.85
C -1.32 -0.87 -1.30
H 1.65 0.52 -1.02
C -0.75 -0.71 -2.70
H 0.56 2.76 -1.37
C 0.88 -1.70 -0.36
H 0.98 0.51 -3.26
H 1.22 -1.91 -1.37
C 0.42 0.35 2.01
C 0.56 0.66 -1.10
H 1.75 -1.42 0.23
H 0.17 0.02 3.01
H 0.46 -2.27 2.47
N -1.26 -1.41 1.70
C -0.63 -0.24 1.06
C 1.01 2.47 0.70
H 2.06 2.19 0.58
H -0.81 2.20 -0.45
H -2.11 -0.13 -1.13
C -0.40 -2.55 1.86
H -0.17 -1.59 -2.97
H -0.55 2.25 2.16
C 0.47 1.87 1.98
H -1.53 -0.60 -3.46
C -0.14 -0.54 -0.37
H 1.42 -0.04 1.78
H 1.08 2.22 2.82
C 0.27 2.07 -0.58
H -1.73 -1.86 -1.11
H -0.93 -3.35 2.36
H 0.98 3.56 0.78
S 0.23 -3.26 0.29
H -1.43 0.50 0.98

Frequencies (harmonic, cm-1): 38, 127, 144, 162, 199, 253, 256, 289, 312, 322, 358, 368, 384, 429, 462, 490, 510, 529, 599, 668, 687, 746, 758, 795, 830, 835, 842, 857, 862, 886, 920, 944, 967, 972, 977, 998, 1031, 1038, 1057, 1062, 1094, 1116, 1132, 1134, 1141, 1164, 1185, 1206, 1229, 1233, 1258, 1261, 1269, 1281, 1289, 1310, 1315, 1315, 1336, 1341, 1351, 1355, 1373, 1386, 1391, 1399, 1404, 1409, 1466, 1479, 1488, 1488, 1491, 1495, 1499, 1500, 1507, 1523, 3006, 3010, 3013, 3015, 3018, 3026, 3033, 3040, 3048, 3056, 3056, 3063, 3064, 3070, 3082, 3090, 3100, 3103, 3109, 3125, 3521
Zero-point energy: 838.7 kJ/mol
Entropy at 298.15 K (vibrations below 60 cm^-1 counted as 60): 450.5 J/(mol K)
Rotational constants (GHz): 0.837, 0.612, 0.419

## C1CC[C@@H]2NCSC[C@]23CCC[C@H]3C1, C12H21NS

35
C1CC[C@@H]2NCSC[C@]23CCC[C@H]3C1
C -1.51 0.57 -1.38
C 0.05 -1.53 2.02
H 2.31 -0.49 1.16
N 0.73 0.37 -2.43
H -1.42 -0.78 0.72
H -2.90 2.09 -0.73
H 0.27 1.59 -0.88
H 1.85 1.15 0.71
C -0.84 0.91 1.83
H -0.02 -3.47 0.99
H 0.69 -0.60 -2.71
H -3.04 0.60 0.17
C 0.53 -1.86 -0.38
H -1.69 1.06 -2.33
C 0.58 -2.56 0.99
H 0.85 -1.17 2.67
C -0.49 -0.40 1.14
H 0.05 1.35 2.29
H -1.53 0.68 2.65
C 1.89 0.12 0.36
H -2.18 2.56 1.46
C 0.00 0.57 -1.17
H 2.10 1.87 -2.12
H 2.64 0.60 -3.23
C 2.10 0.80 -2.31
H 1.37 -2.13 -1.01
H -0.72 -1.94 2.67
C 0.49 -0.36 -0.05
H 1.60 -2.86 1.23
S 3.09 -0.01 -1.00
H -1.86 -0.46 -1.49
H -0.39 -2.13 -0.91
C -1.51 1.92 0.88
C -2.32 1.29 -0.26
H -0.76 2.60 0.46

Frequencies (harmonic, cm-1): 79, 107, 144, 173, 192, 212, 242, 262, 302, 311, 326, 352, 417, 451, 452, 501, 541, 579, 590, 634, 677, 717, 759, 779, 794, 826, 837, 851, 873, 884, 914, 925, 944, 988, 1006, 1013, 1029, 1053, 1065, 1084, 1103, 1115, 1122, 1138, 1157, 1170, 1184, 1218, 1230, 1244, 1248, 1261, 1268, 1277, 1291, 1305, 1309, 1317, 1328, 1338, 1343, 1356, 1372, 1376, 1383, 1390, 1422, 1425, 1472, 1478, 1487, 1492, 1496, 1498, 1506, 1517, 1523, 1526, 3009, 3022, 3024, 3032, 3036, 3038, 3043, 3045, 3049, 3054, 3059, 3063, 3071, 3085, 3087, 3096, 3102, 3106, 3117, 3124, 3511
Zero-point energy: 839.4 kJ/mol
Entropy at 298.15 K (vibrations below 60 cm^-1 counted as 60): 452.1 J/(mol K)
Rotational constants (GHz): 0.837, 0.597, 0.453